Reaction thermochemistry (computed, isolated molecules, 298.15 K, ±0.03 eV)

{"reaction": "O=C(Nc1ccccc1Cl)c1ccncn1 + Cl = O=C(Nc1ccccc1)c1ccncn1 + ClCl", "delta_h_ev": 1.286, "delta_g_ev": 1.253}
{"reaction": "O=C(Nc1cccc(Cl)c1)c1ccncn1 + Cl = O=C(Nc1ccccc1)c1ccncn1 + ClCl", "delta_h_ev": 1.264, "delta_g_ev": 1.238}
{"reaction": "CCC(C)CCC1CC1 = C=CC(C)CCC1CC1 + [H][H]", "delta_h_ev": 1.254, "delta_g_ev": 0.881}
{"reaction": "CC(Cl)C(C)CCC1CC1 = C=CC(C)CCC1CC1 + Cl", "delta_h_ev": 0.740, "delta_g_ev": 0.248}
{"reaction": "COC(C)(O)c1ccc(O)[nH]1 = CC(=O)c1ccc(O)[nH]1 + CO", "delta_h_ev": 0.043, "delta_g_ev": -0.541}
{"reaction": "CC=O + Cc1ccc(O)[nH]1 = CC(=O)c1ccc(O)[nH]1 + C", "delta_h_ev": -0.726, "delta_g_ev": -0.625}